Calculated forces (±0.009 eV/Å), one bond to hydrogen stretched or pressed. Atoms in the order of the SMILES, hydrogens last

| molecule | bond | relaxed length (Å) | length (Å) | force on H, away from its neighbour (eV/Å) | energy above the relaxed shape (eV) |
| --- | --- | --- | --- | --- | --- |
| C[Si](C)(C)[C@H]1NC(=O)[C@H]1c1ccc(F)cc1 | C1–H19 | 1.091 | 0.960 | 6.351 | 0.365 |
| CO/C(COC(C)=O)=N\C[Si](C)(C)C | C4–H18 | 1.088 | 0.958 | 6.399 | 0.367 |
| CC(=O)O/C=C/C(=O)Cc1cccs1 | C12–H23 | 1.078 | 1.402 | -4.857 | 1.056 |
| C=C/C=C(\CF)C(=O)c1ccncc1 | C1–H15 | 1.082 | 0.952 | 6.666 | 0.381 |